Conformers, calculated (isolated molecules, atoms numbered as in the SMILES, hydrogens last, ±0.4 kJ/mol)

C=C[C@H]1N[C@]2(C=O)[C@@H]1CCN[C@]2(C)Sc1ccnc2ccccc12

conformer: shape | ΔE (kJ/mol)
1: C1-C2-C3-N4 -6°; N4-C5-C6-O7 4°; N11-C12-S14-C15 35°; C12-S14-C15-C16 68°; N4 on C5 equatorial; C6 on C5 axial; C3 on C8 equatorial; C13 on C12 equatorial; S14 on C12 axial | 0.0
2: C1-C2-C3-N4 -119°; N4-C5-C6-O7 8°; N11-C12-S14-C15 -69°; C12-S14-C15-C16 -94°; N4 on C5 equatorial; C6 on C5 axial; C3 on C8 equatorial; C13 on C12 equatorial; S14 on C12 axial | 15.5
3: C1-C2-C3-N4 133°; N4-C5-C6-O7 -99°; N11-C12-S14-C15 29°; C12-S14-C15-C16 62°; N4 on C5 equatorial; C6 on C5 axial; C3 on C8 equatorial; C13 on C12 equatorial; S14 on C12 axial | 15.8
4: C1-C2-C3-N4 122°; N4-C5-C6-O7 -165°; N11-C12-S14-C15 71°; C12-S14-C15-C16 -72°; N4 on C5 equatorial; C6 on C5 axial; C3 on C8 equatorial; C13 on C12 equatorial; S14 on C12 axial | 18.4
5: C1-C2-C3-N4 124°; N4-C5-C6-O7 -164°; N11-C12-S14-C15 74°; C12-S14-C15-C16 -66°; N4 on C5 equatorial; C6 on C5 axial; C3 on C8 equatorial; C13 on C12 equatorial; S14 on C12 axial; hydrogen bond N11-H···O7 2.29 Å | 18.6

C=C[C@H]1N[C@]2(C=O)[C@@H]1CCN[C@@]2(C)Sc1ccnc2ccccc12

1: C1-C2-C3-N4 132°; N4-C5-C6-O7 2°; N11-C12-S14-C15 -179°; C12-S14-C15-C16 -87°; N4 on C5 equatorial; C6 on C5 axial; C3 on C8 equatorial; C13 on C12 axial; S14 on C12 equatorial | 0.0
2: C1-C2-C3-N4 134°; N4-C5-C6-O7 3°; N11-C12-S14-C15 180°; C12-S14-C15-C16 -88°; N4 on C5 equatorial; C6 on C5 axial; C3 on C8 equatorial; C13 on C12 axial; S14 on C12 equatorial | 8.7
3: C1-C2-C3-N4 133°; N4-C5-C6-O7 4°; N11-C12-S14-C15 -71°; C12-S14-C15-C16 79°; N4 on C5 equatorial; C6 on C5 axial; C3 on C8 equatorial; C13 on C12 axial; S14 on C12 equatorial | 9.1
4: C1-C2-C3-N4 132°; N4-C5-C6-O7 -1°; N11-C12-S14-C15 62°; C12-S14-C15-C16 -79°; N4 on C5 equatorial; C6 on C5 axial; C3 on C8 equatorial; C13 on C12 axial; S14 on C12 equatorial | 9.5
5: C1-C2-C3-N4 -3°; N4-C5-C6-O7 -154°; N11-C12-S14-C15 -45°; C12-S14-C15-C16 -90°; N4 on C5 equatorial; C6 on C5 axial; C3 on C8 equatorial; C13 on C12 axial; S14 on C12 equatorial; hydrogen bond N11-H···O7 2.29 Å | 16.2

C=C[C@H]1N[C@]23[C@H](C(F)F)C[C@@H]2OCN[C@@H]3[C@H]1B(O)O

1: C1-C2-C3-N4 121°; C5-C6-C7-F8 -63°; C15-C16-B17-O18 7°; C16-B17-O18-H35 -177°; C16-B17-O19-H36 -7°; N4 on C5 axial; C6 on C5 equatorial; C10 on C11 equatorial; C16 on C15 equatorial | 0.0
2: C1-C2-C3-N4 123°; C5-C6-C7-F8 179°; C15-C16-B17-O18 -165°; C16-B17-O18-H35 -5°; C16-B17-O19-H36 -178° | 3.5
3: C1-C2-C3-N4 116°; C5-C6-C7-F8 54°; C15-C16-B17-O18 -17°; C16-B17-O18-H35 -178°; C16-B17-O19-H36 176° | 25.9
4: C1-C2-C3-N4 5°; C5-C6-C7-F8 -171°; C15-C16-B17-O18 169°; C16-B17-O18-H35 179°; C16-B17-O19-H36 178° | 27.7
5: C1-C2-C3-N4 -1°; C5-C6-C7-F8 68°; C15-C16-B17-O18 -9°; C16-B17-O18-H35 179°; C16-B17-O19-H36 179° | 32.1

C=C[C@H]1N[C@]23[C@@H](C[C@H]2C(F)F)OCN[C@@H]3[C@@H]1B(O)O

1: C1-C2-C3-N4 124°; C7-C8-C9-F10 -57°; C15-C16-B17-O18 -157°; C16-B17-O18-H35 179°; C16-B17-O19-H36 -178° | 0.0
2: C1-C2-C3-N4 -145°; C7-C8-C9-F10 48°; C15-C16-B17-O18 -167°; C16-B17-O18-H35 -179°; C16-B17-O19-H36 0°; hydrogen bond O19-H···N14 2.07 Å | 0.2
3: C1-C2-C3-N4 -8°; C7-C8-C9-F10 53°; C15-C16-B17-O18 -124°; C16-B17-O18-H35 -5°; C16-B17-O19-H36 0° | 0.3
4: C1-C2-C3-N4 121°; C7-C8-C9-F10 -178°; C15-C16-B17-O18 -163°; C16-B17-O18-H35 179°; C16-B17-O19-H36 -11°; hydrogen bond O19-H···N14 2.12 Å | 4.8
5: C1-C2-C3-N4 126°; C7-C8-C9-F10 -69°; C15-C16-B17-O18 -139°; C16-B17-O18-H35 180°; C16-B17-O19-H36 179° | 19.2

C=C[C@H]1N[C@H]2NCO[C@H](C=O)[C@@]2(SC)S1

1: C1-C2-C3-N4 123°; O8-C9-C10-O11 -73°; C9-C12-S13-C14 -102°; N4 on C5 equatorial; C10 on C9 axial; S13 on C12 equatorial; S15 on C12 axial | 0.0
2: C1-C2-C3-N4 121°; O8-C9-C10-O11 -20°; C9-C12-S13-C14 62°; N4 on C5 equatorial; C10 on C9 axial; S13 on C12 equatorial; S15 on C12 axial | 1.8
3: C1-C2-C3-N4 129°; O8-C9-C10-O11 3°; C9-C12-S13-C14 -50°; N4 on C5 axial; C10 on C9 equatorial; S13 on C12 axial; S15 on C12 equatorial | 2.7
4: C1-C2-C3-N4 11°; O8-C9-C10-O11 3°; C9-C12-S13-C14 -50°; N4 on C5 axial; C10 on C9 equatorial; S13 on C12 axial; S15 on C12 equatorial | 5.2
5: C1-C2-C3-N4 -121°; O8-C9-C10-O11 -75°; C9-C12-S13-C14 -103°; N4 on C5 equatorial; C10 on C9 axial; S13 on C12 equatorial; S15 on C12 axial | 6.2

C=C[C@H]1N[C@H]2NCO[C@@H](C=O)[C@@]2(SC)S1

1: C1-C2-C3-N4 134°; O8-C9-C10-O11 -146°; C9-C12-S13-C14 83°; N4 on C5 equatorial; C10 on C9 equatorial; S13 on C12 equatorial; S15 on C12 axial | 0.0
2: C1-C2-C3-N4 -127°; O8-C9-C10-O11 -133°; C9-C12-S13-C14 162°; N4 on C5 equatorial; C10 on C9 equatorial; S13 on C12 equatorial; S15 on C12 axial | 8.9
3: C1-C2-C3-N4 133°; O8-C9-C10-O11 -9°; C9-C12-S13-C14 -61°; N4 on C5 equatorial; C10 on C9 equatorial; S13 on C12 equatorial; S15 on C12 axial | 10.5
4: C1-C2-C3-N4 10°; O8-C9-C10-O11 37°; C9-C12-S13-C14 63°; hydrogen bond N6-H···O11 2.10 Å | 13.7
5: C1-C2-C3-N4 -119°; O8-C9-C10-O11 39°; C9-C12-S13-C14 63°; hydrogen bond N6-H···O11 2.11 Å | 15.3